Electron affinities of radicals, computed (gas phase, 298.15 K, from a machine-learned potential, ±1.9 kJ/mol):

radical: anion; electron affinity (kJ/mol)
- N#C[CH]SCC(N)=O: N#C[CH-]SCC(N)=O; 222.6
- N#CCS[CH]C(N)=O: N#CCS[CH-]C(N)=O; 226.8
- N#CCSCC([NH])=O: N#CCSCC([NH-])=O; 340.5
- N#C[CH]SCC=O: N#C[CH-]SCC=O; 216.2
- N#CCS[CH]C=O: N#CCS[CH-]C=O; 241.9
- N#C[CH]SCCN: N#C[CH-]SCCN; 182.2
- N#C[CH]SCCc1ccccc1: N#C[CH-]SCCc1ccccc1; 179.8
- N#C[CH]SCN: N#C[CH-]SCN; 184.6
- N#C[CH]SCO: N#C[CH-]SCO; 215.2
- N#C[CH]SCS: N#C[CH-]SCS; 197.6
- N#CCSC[S]: N#CCSC[S-]; 275.2
- N#C[CH]SCc1ccc(C(F)(F)F)cc1: N#C[CH-]SCc1ccc(C(F)(F)F)cc1; 216.4
- N#C[CH]SCc1ccc(Cl)cc1: N#C[CH-]SCc1ccc(Cl)cc1; 205.8
- N#C[CH]SCc1ccccc1: N#C[CH-]SCc1ccccc1; 191.9
- N#Cc1ccc(CS[CH]C=O)cc1: N#Cc1ccc(CS[CH-]C=O)cc1; 236.7